Computed enthalpies of homolysis of COC(=O)N1CCOC(C(F)(F)F)C1 (isolated molecules, 298.15 K, ±0.6 kcal/mol)

bond	radicals formed	enthalpy of homolysis (kcal/mol)
C-F	COC(=O)N1CCOC([C](F)F)C1 + fluorine atom, [F]	127.2
C-H	[CH2]OC(=O)N1CCOC(C(F)(F)F)C1 + hydrogen atom, [H]	99.6
C-O	methoxy radical, C[O] + O=[C]N1CCOC(C(F)(F)F)C1	98.9
C-H	COC(=O)N1C[CH]OC(C(F)(F)F)C1 + hydrogen atom, [H]	98.2
C-N	CO[C]=O + FC(F)(F)C1C[N]CCO1	96.8
C-H	COC(=O)N1CCO[C](C(F)(F)F)C1 + hydrogen atom, [H]	96.7
C-C	COC(=O)N1C[CH]OCC1 + F[C](F)F	95.5
C-H	COC(=O)N1[CH]COC(C(F)(F)F)C1 + hydrogen atom, [H]	94.8
C-H	COC(=O)N1[CH]C(C(F)(F)F)OCC1 + hydrogen atom, [H]	94.6
C-O	methyl radical, [CH3] + [O]C(=O)N1CCOC(C(F)(F)F)C1	86.7